## Deprotonation enthalpies, calculated (isolated molecules, 298.15 K, ±2 kJ/mol)

### C=C(C=CSC)c1ccc(N)cc1

{"ion_formed": "C=C(C=CSC)c1ccc([NH-])cc1", "atom": "N", "deprotonation_enthalpy_kj_per_mol": 1507}

### C=C(C=C[Si](C)(C)C)CN

{"ion_formed": "C=C(C=C[Si](C)(C)C)C[NH-]", "atom": "N", "deprotonation_enthalpy_kj_per_mol": 1623}

### C=C(C=Cc1ccc(C)cc1)c1ccc(N)cc1

{"ion_formed": "C=C(C=Cc1ccc(C)cc1)c1ccc([NH-])cc1", "atom": "N", "deprotonation_enthalpy_kj_per_mol": 1510}